# Computed bond lengths and angles (isolated molecules, atoms numbered as in the SMILES, hydrogens last)

## CC(C)/C=C/C=C\C=C\c1ccncc1

bond	length (Å)
C1-C2	1.528
C2-C3	1.528
C2-C4	1.496
C4=C5	1.342
C5-C6	1.448
C6=C7	1.352
C7-C8	1.444
C8=C9	1.347
C9-C10	1.461
C10:C11	1.399
C11:C12	1.386
C12:N13	1.338
N13:C14	1.334
C14:C15	1.389
C15:C10	1.396

angle	value (degrees)
C1-C2-C3	110.4
C1-C2-C4	110.7
C3-C2-C4	110.5
C2-C4-C5	124.9
C4-C5-C6	123.1
C5-C6-C7	126.4
C6-C7-C8	125.8
C7-C8-C9	122.7
C8-C9-C10	125.9
C9-C10-C11	123.9
C9-C10-C15	119.7
C11-C10-C15	116.5
C10-C11-C12	119.4
C11-C12-N13	124.2

## C/C=C/C=C\C=C/C(C)(C)C

bond	length (Å)
C1-C2	1.493
C2=C3	1.342
C3-C4	1.449
C4=C5	1.352
C5-C6	1.451
C6=C7	1.347
C7-C8	1.517
C8-C9	1.533
C8-C10	1.532
C8-C11	1.530

angle	value (degrees)
C1-C2-C3	124.4
C2-C3-C4	122.9
C3-C4-C5	126.8
C4-C5-C6	125.3
C5-C6-C7	127.7
C6-C7-C8	129.4
C7-C8-C9	111.3
C7-C8-C10	111.0
C7-C8-C11	108.0
C9-C8-C10	110.2
C9-C8-C11	108.0
C10-C8-C11	108.2

## C/C=C/C=C\C=C\C(C)(C)C

bond	length (Å)
C1-C2	1.493
C2=C3	1.341
C3-C4	1.450
C4=C5	1.350
C5-C6	1.451
C6=C7	1.341
C7-C8	1.504
C8-C9	1.532
C8-C10	1.524
C8-C11	1.532

angle	value (degrees)
C1-C2-C3	124.6
C2-C3-C4	123.0
C3-C4-C5	126.4
C4-C5-C6	126.2
C5-C6-C7	122.5
C6-C7-C8	127.3
C7-C8-C9	108.4
C7-C8-C10	112.5
C7-C8-C11	108.3
C9-C8-C10	109.4
C9-C8-C11	108.9
C10-C8-C11	109.4

## C/C=C/C=C/C=C\C(C)C

bond	length (Å)
C1-C2	1.493
C2=C3	1.341
C3-C4	1.447
C4=C5	1.348
C5-C6	1.449
C6=C7	1.344
C7-C8	1.498
C8-C9	1.528
C8-C10	1.528

angle	value (degrees)
C1-C2-C3	124.5
C2-C3-C4	123.8
C3-C4-C5	124.0
C4-C5-C6	122.9
C5-C6-C7	126.6
C6-C7-C8	127.5
C7-C8-C9	110.1
C7-C8-C10	110.1
C9-C8-C10	110.3